Calculated acidities (isolated molecules, 298.15 K, machine-learned potential, ±0.5 kcal/mol)

**N#CC(O)CC1CO1**

| ion formed | atom | deprotonation enthalpy (kcal/mol) |
| --- | --- | --- |
| N#CC([O-])CC1CO1 | O | 352.1 |
| N#C[C-](O)CC1CO1 | C | 371.5 |

**N#CC(O)C[N+](=O)[O-]**

| ion formed | atom | deprotonation enthalpy (kcal/mol) |
| --- | --- | --- |
| N#CC(O)[CH-][N+](=O)[O-] | C | 333.3 |
| N#CC([O-])C[N+](=O)[O-] | O | 341.1 |

**N#CCC(O)C#N**

| ion formed | atom | deprotonation enthalpy (kcal/mol) |
| --- | --- | --- |
| N#CCC([O-])C#N | O | 341.5 |
| N#C[CH-]C(O)C#N | C | 347.4 |
| N#CC[C-](O)C#N | C | 359.5 |